Isomers, calculated (isolated molecules, 298.15 K, from a machine-learned potential, ±0.3 kcal/mol):

C14H21N5O3S:

isomer	relative enthalpy (kcal/mol)
CSc1cncc([C@@H](O)/N=N/[C@@H]2OCCCCC[C@@H]2C(N)=O)n1	0.0
CSc1cncc([C@@H](O)/N=N/[C@H]2OCCCCC[C@H]2C(N)=O)n1	0.5
CSc1cncc([C@@H](O)/N=N/[C@H]2OCCCCC[C@@H]2C(N)=O)n1	0.8

C16H28F2NO3PS:

isomer	relative enthalpy (kcal/mol)
C[P@@](C[C@@H](O)[C@@H]1C[C@H]2CCOC[C@H]2C1)[C@@]1(C(F)F)CC[C@H](NO)S1	0.0
C[P@@](C[C@@H](O)[C@@H]1C[C@H]2COCC[C@H]2C1)[C@@]1(C(F)F)CC[C@H](NO)S1	0.9
C[P@@](C[C@@H](O)[C@@H]1C[C@H]2COCC[C@H]2C1)[C@]1(C(F)F)CC[C@@H](NO)S1	1.6
C[P@@](C[C@@H](O)[C@H]1C[C@@H]2CCOC[C@H]2C1)[C@]1(C(F)F)CC[C@H](NO)S1	2.9

C9H18ClNSi:

isomer	relative enthalpy (kcal/mol)
C=C[C@@H](CCl)N/C=C/[Si](C)(C)C	0.0
C=C[C@@H](CCl)N/C=C\[Si](C)(C)C	1.4